**Isomers, computed (isolated molecules, 298.15 K)**

**C12H17N6O2P (±1.3 kJ/mol)**

{"isomer": "CP(C)[C@H]1C[C@@](/C=N/O)(Oc2cncc3n[nH]nc23)CN1", "delta_h_relative_to_the_lowest_isomer_listed_kj_per_mol": 1}
{"isomer": "CP(C)[C@H]1C[C@@](/C=N\\O)(Oc2cncc3n[nH]nc23)CN1", "delta_h_relative_to_the_lowest_isomer_listed_kj_per_mol": 10}
{"isomer": "CP(C)[C@H]1C[C@](/C=N\\O)(Oc2cncc3n[nH]nc23)CN1", "delta_h_relative_to_the_lowest_isomer_listed_kj_per_mol": 12}
{"isomer": "CP(C)[C@H]1C[C@](/C=N/O)(Oc2cncc3n[nH]nc23)CN1", "delta_h_relative_to_the_lowest_isomer_listed_kj_per_mol": 0}

**C7H7FN2O2 (±2 kJ/mol)**

{"isomer": "O=[N+]([O-])Nc1cccc(CF)c1", "delta_h_relative_to_the_lowest_isomer_listed_kj_per_mol": 386}
{"isomer": "CNC(=O)c1ncc(F)cc1O", "delta_h_relative_to_the_lowest_isomer_listed_kj_per_mol": 0}

**C5H10O2 (±0.7 kJ/mol)**

{"isomer": "OC/C=C\\CCO", "delta_h_relative_to_the_lowest_isomer_listed_kj_per_mol": 0}
{"isomer": "OC/C=C/CCO", "delta_h_relative_to_the_lowest_isomer_listed_kj_per_mol": 1}

**C15H21ClN2O2 (±1.3 kJ/mol)**

{"isomer": "CC(C)(C)c1cc(C=O)c(NC[C@H]2CCO[C@H]2Cl)cn1", "delta_h_relative_to_the_lowest_isomer_listed_kj_per_mol": 0}
{"isomer": "CC(C)(C)c1cc(C=O)c(NC[C@H]2CCO[C@@H]2Cl)cn1", "delta_h_relative_to_the_lowest_isomer_listed_kj_per_mol": 1}